A relaxed molecule: calculated positions (Å); atoms in no particular order

atom x y z
C1 1.125 0.918 -0.838
C2 -0.140 0.419 -0.911
H3 2.800 3.205 -2.764
O4 -0.317 0.042 1.399
O5 -1.449 -3.038 1.150
H6 3.814 0.643 -1.337
H7 1.157 0.684 1.008
H8 -2.196 -1.375 -0.621
C9 -2.230 -0.572 0.117
H10 -1.413 -1.784 3.880
H11 -3.044 -2.435 3.803
C12 -2.021 -2.301 1.923
C13 1.906 1.385 -2.028
C14 2.261 2.864 -1.881
H15 3.712 0.865 -3.087
H16 -2.752 -0.308 2.196
H17 1.263 1.256 -2.900
O18 1.774 1.029 0.313
H19 -1.642 -3.531 3.629
C20 -2.034 -2.544 3.405
C21 3.165 0.537 -2.204
H22 -0.624 0.340 -1.873
C23 -0.832 -0.023 0.272
H24 2.919 -0.518 -2.321
H25 -2.860 0.218 -0.298
C26 -2.780 -1.083 1.431
H27 2.895 3.015 -1.011
H28 -3.824 -1.385 1.316
H29 1.368 3.477 -1.766

Bonds of each atom but hydrogen, with their lengths:
C1: C2 1.362, C13 1.498, O18 1.326
C2: C1 1.362, H22 1.080, C23 1.440
O4: C23 1.241
O5: C12 1.212
C9: H8 1.091, C23 1.510, H25 1.092, C26 1.513
C12: O5 1.212, C20 1.502, C26 1.517
C13: C1 1.498, C14 1.528, H17 1.091, C21 1.528
C14: H3 1.089, C13 1.528, H27 1.087, H29 1.089
O18: C1 1.326, H7 0.991
C20: H10 1.090, H11 1.091, C12 1.502, H19 1.085
C21: H6 1.088, C13 1.528, H15 1.089, H24 1.090
C23: C2 1.440, O4 1.241, C9 1.510
C26: C9 1.513, C12 1.517, H16 1.089, H28 1.093

Double bonds: C1=C2, O4=C23, O5=C12

SMILES: CC(=O)CCC(=O)/C=C(\O)C(C)C

Atoms in the order of the SMILES: C20, C12, O5, C26, C9, C23, O4, C2, C1, O18, C13, C14, C21